Reaction energies (calculated, isolated molecules, 298.15 K, ±3 kJ/mol)

reaction	type	ΔH (kJ/mol)	ΔG (kJ/mol)	log10 K
CC1CCCC(C(=O)O)N1 + ClCl (chlorine) ⇌ CC1CCCC(Cl)(C(=O)O)N1 + Cl (hydrogen chloride)	chlorination of a saturated carbon	-128.7	-126.8	22.2
CC1CCCC(C(=O)O)N1 + CN (methylamine) ⇌ CNC(=O)C1CCCC(C)N1 + O (water)	condensation of the acid with methylamine	-36.6	-36.2	6.3
CC1CCCC(C(=O)O)N1 + CO (methanol) ⇌ COC(=O)C1CCCC(C)N1 + O (water)	esterification with methanol	-20.5	-16.8	2.9
CC1CCCC(C(=O)O)N1 + C (methane) ⇌ CC1CCCC(C)N1 + O=CO (formic acid)	exchange of groups with methane	31.8	22.2	-3.9
CC1CCCC(C(=O)O)N1 ⇌ CC1CCCCN1 + O=C=O (carbon dioxide)	loss of carbon dioxide	-21.0	-67.5	11.8
CC1CCCC(C(=O)O)N1 + ClCl (chlorine) ⇌ CC1(Cl)CCCC(C(=O)O)N1 + Cl (hydrogen chloride)	chlorination of a saturated carbon	-147.3	-144.6	25.3
CC1CCCC(C)N1 + ClCl (chlorine) ⇌ CC1CCCC(CCl)N1 + Cl (hydrogen chloride)	chlorination of a saturated carbon	-123.5	-121.5	21.3
CC1CCCC(C)N1 + ClCl (chlorine) ⇌ CC1CCC(Cl)C(C)N1 + Cl (hydrogen chloride)	chlorination of a saturated carbon	-133.8	-131.5	23.0
CC1CCCC(C=O)N1 + CN (methylamine) ⇌ CN=CC1CCCC(C)N1 + O (water)	imine formation with methylamine	-20.9	-16.6	2.9
CC1CCCC(C=O)N1 + CO (methanol) ⇌ COC(O)C1CCCC(C)N1	addition of methanol to the carbonyl group	-62.1	-7.4	1.3
CC1CCCC(C=O)N1 + C#N (hydrogen cyanide) ⇌ CC1CCCC(C(O)C#N)N1	addition of hydrogen cyanide to the carbonyl group	-69.7	-22.2	3.9
CC1CCCC(C=O)N1 + C (methane) ⇌ C=O (formaldehyde) + CC1CCCC(C)N1	exchange of groups with methane	38.9	34.2	-6.0
CC1CCCC(C=O)N1 + ClCl (chlorine) ⇌ CC1CC(Cl)CC(C=O)N1 + Cl (hydrogen chloride)	chlorination of a saturated carbon	-131.8	-129.0	22.6
CC1CCCC(C=O)N1 + [H][H] (hydrogen) ⇌ CC1CCCC(CO)N1	hydrogenation of the C=O bond	-79.9	-42.1	7.4
CC1CCCC(C=O)N1 + ClCl (chlorine) ⇌ CC1CCCC(Cl)(C=O)N1 + Cl (hydrogen chloride)	chlorination of a saturated carbon	-153.5	-150.8	26.4
CC1CCCC(C=O)N1 + O (water) ⇌ CC1CCCC(C(O)O)N1	hydration of the carbonyl group	-35.2	14.8	-2.6
CC1CCCC(CO)N1 ⇌ CC1CCCC(C=O)N1 + [H][H] (hydrogen)	loss of hydrogen from the alcohol	79.9	42.1	-7.4
CC1CCCC(CO)N1 ⇌ C=C1CCCC(C)N1 + O (water)	loss of water	21.2	-27.1	4.7
CC1CCCC(CO)N1 + ClCl (chlorine) ⇌ CC1CCCC(Cl)(CO)N1 + Cl (hydrogen chloride)	chlorination of a saturated carbon	-145.7	-142.3	24.9
CC1CCCC(CO)N1 + ClCl (chlorine) ⇌ OCC1CCCC(CCl)N1 + Cl (hydrogen chloride)	chlorination of a saturated carbon	-119.7	-119.4	20.9
CC1CCCC(CO)N1 + C (methane) ⇌ CC1CCCC(C)N1 + CO (methanol)	exchange of groups with methane	28.2	18.7	-3.3
CC1CCCC(F)N1 + ClCl (chlorine) ⇌ FC1CCCC(CCl)N1 + Cl (hydrogen chloride)	chlorination of a saturated carbon	-121.0	-118.9	20.8
CC1CCCC(F)N1 + ClCl (chlorine) ⇌ CC1NC(F)CCC1Cl + Cl (hydrogen chloride)	chlorination of a saturated carbon	-130.8	-128.5	22.5
CC1CCCC(S(C)(=O)=O)N1 + ClCl (chlorine) ⇌ CC1CCCC(Cl)(S(C)(=O)=O)N1 + Cl (hydrogen chloride)	chlorination of a saturated carbon	-131.6	-128.1	22.4
CC1CCCC(S(C)(=O)=O)N1 + ClCl (chlorine) ⇌ CC1(Cl)CCCC(S(C)(=O)=O)N1 + Cl (hydrogen chloride)	chlorination of a saturated carbon	-152.1	-148.3	26.0
CC1CCCC([N+](=O)[O-])N1 + ClCl (chlorine) ⇌ CC1NC([N+](=O)[O-])CCC1Cl + Cl (hydrogen chloride)	chlorination of a saturated carbon	-113.6	-111.1	19.5
CC1CCCC([N+](=O)[O-])N1 + 3 [H][H] (hydrogen) ⇌ CC1CCCC(N)N1 + 2 O (water)	reduction of the nitro group with hydrogen	-427.3	-413.5	72.4
CC1CCCC([N+](=O)[O-])N1 + ClCl (chlorine) ⇌ CC1(Cl)CCCC([N+](=O)[O-])N1 + Cl (hydrogen chloride)	chlorination of a saturated carbon	-139.3	-135.8	23.8
CC1CCCC(c2ccccc2)N1 + O[N+](=O)[O-] (nitric acid) ⇌ CC1CCCC(c2ccc([N+](=O)[O-])cc2)N1 + O (water)	nitration of the aromatic ring with nitric acid	-130.9	-125.0	21.9
CC1CCCC(c2ccccc2)N1 + ClCl (chlorine) ⇌ CC1CCCC(c2cccc(Cl)c2)N1 + Cl (hydrogen chloride)	chlorination of the aromatic ring	-124.9	-122.5	21.5
CC1CCCC(c2ccccc2)N1 + ClCl (chlorine) ⇌ CC1CCCC(c2ccc(Cl)cc2)N1 + Cl (hydrogen chloride)	chlorination of the aromatic ring	-112.2	-109.8	19.2
CC1CCCC(c2ccccc2)N1 + ClCl (chlorine) ⇌ CC1CCC(Cl)C(c2ccccc2)N1 + Cl (hydrogen chloride)	chlorination of a saturated carbon	-113.2	-109.0	19.1
CC1CCCC(c2ccccc2)N1 + ClCl (chlorine) ⇌ CC1NC(c2ccccc2)CCC1Cl + Cl (hydrogen chloride)	chlorination of a saturated carbon	-133.1	-130.5	22.9
CC1CCCC(c2ccccc2)N1 + O[N+](=O)[O-] (nitric acid) ⇌ CC1CCCC(c2cccc([N+](=O)[O-])c2)N1 + O (water)	nitration of the aromatic ring with nitric acid	-118.7	-111.7	19.6